Calculated geometry (isolated molecules, Å, at the energy minimum):

20
C7H9F3O
H -2.1251 -1.6804 -0.6929
H -0.4975 -1.0960 1.0895
C 1.0939 -1.6875 -0.2057
H 1.5206 -1.5689 -1.1974
F 1.5494 2.8325 0.0357
C -0.1385 0.6023 -0.1628
H 0.5326 0.8770 -0.9775
H -2.2576 0.6406 0.2488
C 0.4571 2.6524 0.7893
C -1.6009 0.5253 -0.6114
H -0.9909 -1.1171 -1.9363
H 2.5846 -3.0420 0.4183
H -1.9243 1.1801 -1.4147
C -0.1405 -0.9108 0.0751
H 1.2827 -2.6344 1.6648
F 0.6596 3.2410 1.9541
C 1.6860 -2.4983 0.6700
O 0.1871 1.3620 1.0047
F -0.5417 3.2899 0.1628
C -1.3368 -0.9676 -0.9143
SMILES: C=C[C@@H]1CC[C@H]1OC(F)(F)F

27
C12H14O
C -2.8065 -1.6068 0.3255
H -1.5535 0.8191 3.2343
O -0.1870 1.0355 -0.5473
H -2.5020 1.5165 0.3968
C 1.2570 0.6126 -2.3339
H -3.5834 -1.1862 0.9480
H -0.2018 -0.8541 2.0801
C 1.8880 -0.1695 -0.1381
C 2.4237 0.0821 -2.8581
H 3.7549 -1.2087 -0.0297
C -1.9643 0.5267 2.2701
C 0.9864 0.4890 -0.9700
H 1.6905 -0.2826 0.9166
H 2.6250 0.1834 -3.9153
H -1.7776 2.6770 1.5388
C -1.7929 1.6407 1.2126
H 0.3720 1.4180 1.3962
C 3.3351 -0.5775 -2.0341
H -0.7918 -1.7414 -0.1852
C -0.9538 -0.3375 1.4818
C 3.0598 -0.6972 -0.6809
H -3.1141 -2.3081 -0.4363
C -0.4636 0.9957 0.8322
H 0.5405 1.1271 -2.9580
H -2.9621 0.1265 2.4228
H 4.2437 -0.9920 -2.4458
C -1.5224 -1.2881 0.4769
SMILES: C=C[C@@H]1CC[C@@H]1Oc1ccccc1